## Enthalpies of isomers of C7H5N3O2, calculated (gas phase, 298.15 K, ±2 kJ/mol)

isomer: ΔH relative to the lowest isomer listed (kJ/mol)
CC(=O)c1nc(O)cnc1C#N: 117
N#Cc1cnc(C(=O)O)cc1N: 0
C#Cc1cc(C(N)=O)c(O)nn1: 253
CC(=O)Oc1ccnc(C#N)n1: 92